Computed effects of one substituent (gas phase, 298.15 K, ±2 kJ/mol):

Bond dissociation enthalpy:

substituent: molecule; product; bond dissociation enthalpy (kJ/mol)
vinyl: C=CCC(S)(OC)OC; [CH2]OC(S)(CC=C)OC + [H]; 403.8
H: COC(C)(S)OC; [CH2]OC(C)(S)OC + [H]; 405.5
4-fluorophenyl: COC(S)(Cc1ccc(F)cc1)OC; [CH2]OC(S)(Cc1ccc(F)cc1)OC + [H]; 406.7
acetoxy: COC(S)(COC(C)=O)OC; [CH2]OC(S)(COC(C)=O)OC + [H]; 408.5
dimethylphosphino: COC(S)(CP(C)C)OC; [CH2]OC(S)(CP(C)C)OC + [H]; 412.8
acetamido: COC(S)(CNC(C)=O)OC; [CH2]OC(S)(CNC(C)=O)OC + [H]; 413.7

substituent: molecule; product; bond dissociation enthalpy (kJ/mol)
vinyl: C=CC1CC(=O)N(C(=O)OC)C1; C=C[C]1CC(=O)N(C(=O)OC)C1 + [H]; 345.5
phenyl: COC(=O)N1CC(c2ccccc2)CC1=O; COC(=O)N1C[C](c2ccccc2)CC1=O + [H]; 355.1
ethynyl: C#CC1CC(=O)N(C(=O)OC)C1; C#C[C]1CC(=O)N(C(=O)OC)C1 + [H]; 362.5
formyl: COC(=O)N1CC(C=O)CC1=O; COC(=O)N1C[C](C=O)CC1=O + [H]; 367.9
acetyl: COC(=O)N1CC(C(C)=O)CC1=O; COC(=O)N1C[C](C(C)=O)CC1=O + [H]; 370.8
cyano: COC(=O)N1CC(C#N)CC1=O; COC(=O)N1C[C](C#N)CC1=O + [H]; 376.3
carboxy: COC(=O)N1CC(C(=O)O)CC1=O; COC(=O)N1C[C](C(=O)O)CC1=O + [H]; 378.7
methoxycarbonyl: COC(=O)C1CC(=O)N(C(=O)OC)C1; COC(=O)[C]1CC(=O)N(C(=O)OC)C1 + [H]; 379.6
dimethylamino: COC(=O)N1CC(N(C)C)CC1=O; COC(=O)N1C[C](N(C)C)CC1=O + [H]; 381.3
amino: COC(=O)N1CC(N)CC1=O; COC(=O)N1C[C](N)CC1=O + [H]; 383.2
methylthio: COC(=O)N1CC(SC)CC1=O; COC(=O)N1C[C](SC)CC1=O + [H]; 383.5
carbamoyl: COC(=O)N1CC(C(N)=O)CC1=O; COC(=O)N1C[C](C(N)=O)CC1=O + [H]; 384.4
mercapto: COC(=O)N1CC(S)CC1=O; COC(=O)N1C[C](S)CC1=O + [H]; 386.8
acetamido: COC(=O)N1CC(NC(C)=O)CC1=O; COC(=O)N1C[C](NC(C)=O)CC1=O + [H]; 393.1
nitro: COC(=O)N1CC([N+](=O)[O-])CC1=O; COC(=O)N1C[C]([N+](=O)[O-])CC1=O + [H]; 394.2
cyclopropyl: COC(=O)N1CC(C2CC2)CC1=O; COC(=O)N1C[C](C2CC2)CC1=O + [H]; 397.5
hydroxy: COC(=O)N1CC(O)CC1=O; COC(=O)N1C[C](O)CC1=O + [H]; 399.7
methoxy: COC(=O)N1CC(OC)CC1=O; CO[C]1CC(=O)N(C(=O)OC)C1 + [H]; 400.0
tert-butyl: COC(=O)N1CC(C(C)(C)C)CC1=O; COC(=O)N1C[C](C(C)(C)C)CC1=O + [H]; 401.5
methyl: COC(=O)N1CC(C)CC1=O; COC(=O)N1C[C](C)CC1=O + [H]; 403.4
chloro: COC(=O)N1CC(Cl)CC1=O; COC(=O)N1C[C](Cl)CC1=O + [H]; 403.8
benzyl: COC(=O)N1CC(Cc2ccccc2)CC1=O; COC(=O)N1C[C](Cc2ccccc2)CC1=O + [H]; 404.5
ethyl: CCC1CC(=O)N(C(=O)OC)C1; CC[C]1CC(=O)N(C(=O)OC)C1 + [H]; 405.0
aminomethyl: COC(=O)N1CC(CN)CC1=O; COC(=O)N1C[C](CN)CC1=O + [H]; 406.2
isopropyl: COC(=O)N1CC(C(C)C)CC1=O; COC(=O)N1C[C](C(C)C)CC1=O + [H]; 406.8
bromo: COC(=O)N1CC(Br)CC1=O; COC(=O)N1C[C](Br)CC1=O + [H]; 407.2
hydroxymethyl: COC(=O)N1CC(CO)CC1=O; COC(=O)N1C[C](CO)CC1=O + [H]; 409.7
methylsulfonyl: COC(=O)N1CC(S(C)(=O)=O)CC1=O; COC(=O)N1C[C](S(C)(=O)=O)CC1=O + [H]; 411.2
H: COC(=O)N1CCCC1=O; COC(=O)N1C[CH]CC1=O + [H]; 411.3
trifluoromethyl: COC(=O)N1CC(C(F)(F)F)CC1=O; COC(=O)N1C[C](C(F)(F)F)CC1=O + [H]; 415.6
acetoxy: COC(=O)N1CC(OC(C)=O)CC1=O; COC(=O)N1C[C](OC(C)=O)CC1=O + [H]; 417.1
fluoro: COC(=O)N1CC(F)CC1=O; COC(=O)N1C[C](F)CC1=O + [H]; 420.9

Deprotonation enthalpy:

substituent: molecule; product; deprotonation enthalpy (kJ/mol)
carboxy: O=C(O)CNC(=O)OCC(F)(F)F; O=C(O)C[N-]C(=O)OCC(F)(F)F; 1401.1
methylsulfonyl: CS(=O)(=O)CNC(=O)OCC(F)(F)F; CS(=O)(=O)C[N-]C(=O)OCC(F)(F)F; 1402.1
nitro: O=C(NC[N+](=O)[O-])OCC(F)(F)F; O=C([N-]C[N+](=O)[O-])OCC(F)(F)F; 1404.2
cyano: N#CCNC(=O)OCC(F)(F)F; N#CC[N-]C(=O)OCC(F)(F)F; 1407.6
carbamoyl: NC(=O)CNC(=O)OCC(F)(F)F; NC(=O)C[N-]C(=O)OCC(F)(F)F; 1419.7
trifluoromethyl: O=C(NCC(F)(F)F)OCC(F)(F)F; O=C([N-]CC(F)(F)F)OCC(F)(F)F; 1424.2
chloro: O=C(NCCl)OCC(F)(F)F; O=C([N-]CCl)OCC(F)(F)F; 1424.7
formyl: O=CCNC(=O)OCC(F)(F)F; O=CC[N-]C(=O)OCC(F)(F)F; 1437.6
mercapto: O=C(NCS)OCC(F)(F)F; O=C([N-]CS)OCC(F)(F)F; 1438.5
acetyl: CC(=O)CNC(=O)OCC(F)(F)F; CC(=O)C[N-]C(=O)OCC(F)(F)F; 1439.3
hydroxymethyl: O=C(NCCO)OCC(F)(F)F; O=C([N-]CCO)OCC(F)(F)F; 1439.5
acetamido: CC(=O)NCNC(=O)OCC(F)(F)F; CC(=O)NC[N-]C(=O)OCC(F)(F)F; 1440.1
fluoro: O=C(NCF)OCC(F)(F)F; O=C([N-]CF)OCC(F)(F)F; 1442.7
hydroxy: O=C(NCO)OCC(F)(F)F; O=C([N-]CO)OCC(F)(F)F; 1445.5
acetoxy: CC(=O)OCNC(=O)OCC(F)(F)F; CC(=O)OC[N-]C(=O)OCC(F)(F)F; 1445.5
methylthio: CSCNC(=O)OCC(F)(F)F; CSC[N-]C(=O)OCC(F)(F)F; 1447.2
ethynyl: C#CCNC(=O)OCC(F)(F)F; C#CC[N-]C(=O)OCC(F)(F)F; 1448.5
methoxycarbonyl: COC(=O)CNC(=O)OCC(F)(F)F; COC(=O)C[N-]C(=O)OCC(F)(F)F; 1456.2
methoxy: COCNC(=O)OCC(F)(F)F; COC[N-]C(=O)OCC(F)(F)F; 1456.6
phenyl: O=C(NCc1ccccc1)OCC(F)(F)F; O=C([N-]Cc1ccccc1)OCC(F)(F)F; 1457.7
aminomethyl: NCCNC(=O)OCC(F)(F)F; NCC[N-]C(=O)OCC(F)(F)F; 1460.2
amino: NCNC(=O)OCC(F)(F)F; NC[N-]C(=O)OCC(F)(F)F; 1460.3
benzyl: O=C(NCCc1ccccc1)OCC(F)(F)F; O=C([N-]CCc1ccccc1)OCC(F)(F)F; 1463.3
dimethylamino: CN(C)CNC(=O)OCC(F)(F)F; CN(C)C[N-]C(=O)OCC(F)(F)F; 1463.7
vinyl: C=CCNC(=O)OCC(F)(F)F; C=CC[N-]C(=O)OCC(F)(F)F; 1463.8
tert-butyl: CC(C)(C)CNC(=O)OCC(F)(F)F; CC(C)(C)C[N-]C(=O)OCC(F)(F)F; 1465.2
cyclopropyl: O=C(NCC1CC1)OCC(F)(F)F; O=C([N-]CC1CC1)OCC(F)(F)F; 1465.8
isopropyl: CC(C)CNC(=O)OCC(F)(F)F; CC(C)C[N-]C(=O)OCC(F)(F)F; 1468.5
ethyl: CCCNC(=O)OCC(F)(F)F; CCC[N-]C(=O)OCC(F)(F)F; 1472.9
methyl: CCNC(=O)OCC(F)(F)F; CC[N-]C(=O)OCC(F)(F)F; 1474.0
H: CNC(=O)OCC(F)(F)F; C[N-]C(=O)OCC(F)(F)F; 1475.6